Relaxed molecules: calculated positions (Å); atoms in the order of the SMILES, hydrogens last

atom x y z
O1 2.026 2.686 -4.435
N2 1.748 2.930 -3.270
O3 2.041 3.964 -2.685
C4 1.013 1.908 -2.518
C5 0.646 2.174 -1.208
C6 -0.047 1.202 -0.501
C7 -0.364 -0.028 -1.091
C8 -1.100 -1.077 -0.374
C9 -0.953 -1.441 0.915
C10 0.039 -0.927 1.843
C11 0.077 -1.195 3.166
Si12 -1.105 -2.212 4.180
C13 -0.001 -0.244 -2.426
C14 0.694 0.715 -3.146
H15 0.893 3.127 -0.767
H16 -0.371 1.409 0.508
H17 -1.822 -1.625 -0.970
H18 -1.606 -2.221 1.285
H19 0.817 -0.302 1.420
H20 0.901 -0.749 3.715
H21 -1.960 -1.328 4.996
H22 -1.971 -3.061 3.340
H23 -0.327 -3.074 5.090
H24 -0.260 -1.182 -2.899
H25 0.990 0.555 -4.170

SMILES: O=[N+]([O-])c1ccc(/C=C\C=C/[SiH3])cc1


atom x y z
C1 -2.738 -0.740 0.442
C2 -1.597 -0.190 0.028
C3 -0.655 -0.834 -0.938
C4 0.742 -1.048 -0.339
C5 1.403 0.205 0.031
C6 1.918 1.259 0.314
N7 2.453 2.479 0.600
H8 -3.056 -1.709 0.079
H9 -3.382 -0.238 1.149
H10 -1.302 0.782 0.409
H11 -1.060 -1.797 -1.255
H12 -0.555 -0.207 -1.826
H13 1.367 -1.573 -1.062
H14 0.664 -1.692 0.538
H15 3.389 2.595 0.247
H16 2.414 2.708 1.580

SMILES: C=CCCC#CN


atom x y z
C1 -5.279 -0.898 0.100
O2 -4.188 -1.491 0.777
C3 -2.965 -0.932 0.577
C4 -2.725 0.160 -0.247
C5 -1.421 0.641 -0.379
C6 -0.364 0.058 0.300
C7 1.028 0.582 0.152
O8 1.838 -0.445 -0.419
C9 3.135 -0.139 -0.625
C10 3.767 1.020 -0.379
Si11 5.559 1.189 -0.769
C12 -0.624 -1.038 1.129
C13 -1.906 -1.532 1.266
H14 -5.147 -0.950 -0.982
H15 -6.155 -1.471 0.386
H16 -5.411 0.143 0.400
H17 -3.524 0.639 -0.791
H18 -1.237 1.486 -1.030
H19 1.041 1.460 -0.498
H20 1.456 0.864 1.119
H21 3.648 -0.993 -1.047
H22 3.216 1.852 0.039
H23 6.043 -0.099 -1.306
H24 6.346 1.535 0.433
H25 5.797 2.250 -1.770
H26 0.190 -1.510 1.662
H27 -2.119 -2.380 1.901

SMILES: COc1ccc(CO/C=C/[SiH3])cc1


atom x y z
O1 -1.155 3.831 -0.213
C2 -1.877 2.983 -0.646
C3 -3.325 3.188 -1.005
S4 -3.461 3.855 -2.686
O5 -1.526 1.697 -0.918
N6 -0.141 1.453 -0.703
C7 0.101 0.237 -0.988
C8 1.492 -0.280 -0.818
C9 1.534 -1.354 0.244
C10 1.277 -1.020 1.574
C11 1.290 -1.998 2.560
C12 1.556 -3.323 2.227
C13 1.811 -3.663 0.904
C14 1.799 -2.680 -0.082
H15 -3.866 2.246 -1.011
H16 -3.773 3.871 -0.291
H17 -2.760 4.968 -2.439
H18 -0.688 -0.434 -1.321
H19 1.836 -0.692 -1.769
H20 2.139 0.555 -0.555
H21 1.065 0.010 1.832
H22 1.091 -1.728 3.588
H23 1.563 -4.085 2.993
H24 2.019 -4.689 0.638
H25 2.000 -2.949 -1.112

SMILES: O=C(CS)O/N=C/Cc1ccccc1


atom x y z
C1 -1.510 -1.191 -1.573
C2 -0.199 -0.739 -0.943
C3 -0.351 0.521 -0.096
C4 -1.123 0.271 1.198
O5 -0.152 -0.222 2.145
C6 1.086 0.156 1.758
O7 2.080 -0.158 2.346
C8 0.979 1.000 0.490
N9 2.119 0.952 -0.396
H10 -1.360 -2.077 -2.186
H11 -2.259 -1.436 -0.821
H12 -1.921 -0.407 -2.210
H13 0.524 -0.535 -1.733
H14 0.215 -1.544 -0.329
H15 -0.826 1.302 -0.689
H16 -1.555 1.191 1.596
H17 -1.901 -0.482 1.116
H18 0.853 2.033 0.826
H19 2.913 1.378 0.064
H20 2.387 -0.009 -0.565

SMILES: CC[C@H]1COC(=O)[C@H]1N


atom x y z
C1 0.416 1.396 2.798
O2 0.728 0.253 1.989
C3 0.357 0.363 0.708
O4 -0.194 1.317 0.233
C5 0.720 -0.906 -0.039
O6 0.528 -0.793 -1.424
C7 -0.766 -0.748 -1.823
C8 -1.113 -0.772 -3.107
Cl9 0.040 -0.858 -4.378
H10 0.798 1.165 3.785
H11 -0.659 1.552 2.826
H12 0.897 2.281 2.393
H13 1.773 -1.117 0.119
H14 0.142 -1.733 0.384
H15 -1.525 -0.676 -1.057
H16 -2.145 -0.723 -3.407

SMILES: COC(=O)CO/C=C\Cl


atom x y z
C1 1.437 2.426 -0.421
C2 0.339 1.991 -0.184
C3 -0.970 1.471 0.129
O4 -1.756 0.990 -0.973
C5 -1.276 0.043 -0.022
C6 -0.253 -0.926 -0.530
C7 0.453 -1.618 0.601
O8 0.206 -1.476 1.770
O9 1.415 -2.445 0.150
H10 2.401 2.816 -0.635
H11 -1.533 2.039 0.857
H12 -2.039 -0.365 0.631
H13 -0.725 -1.684 -1.157
H14 0.485 -0.416 -1.148
H15 1.816 -2.847 0.931

SMILES: C#C[C@H]1O[C@H]1CC(=O)O


atom x y z
C1 2.873 1.354 -0.817
C2 1.802 0.790 0.076
O3 1.933 0.724 1.277
C4 0.543 0.313 -0.621
C5 -0.526 -0.243 0.312
N6 -0.948 0.777 1.252
C7 -0.015 -1.476 0.970
N8 0.310 -2.475 1.456
C9 -1.750 -0.665 -0.515
N10 -2.780 -1.199 0.362
H11 3.733 1.643 -0.221
H12 3.168 0.616 -1.564
H13 2.487 2.222 -1.353
H14 0.113 1.161 -1.160
H15 0.827 -0.432 -1.369
H16 -0.217 0.945 1.928
H17 -1.779 0.448 1.729
H18 -2.132 0.239 -0.987
H19 -1.423 -1.357 -1.298
H20 -2.547 -2.139 0.657
H21 -3.669 -1.242 -0.112

SMILES: CC(=O)C[C@](N)(C#N)CN